Calculated positions (nm), a relaxed molecule. Atoms in the order of the SMILES, hydrogens last

CC(C)(C)CO[SiH2]CC(=O)O

atom x y z
C1 0.2254 0.0971 -0.1412
C2 0.1661 -0.0223 -0.0667
C3 0.1749 -0.1473 -0.1534
C4 0.2409 -0.0439 0.0645
C5 0.0203 0.0105 -0.0376
O6 -0.0418 -0.0978 0.0316
Si7 -0.2023 -0.1108 0.0546
C8 -0.2665 0.0120 0.1825
C9 -0.2786 0.1496 0.1272
O10 -0.1890 0.2298 0.1173
O11 -0.4033 0.1756 0.0826
H12 0.3307 0.0792 -0.1633
H13 0.1737 0.1142 -0.2357
H14 0.2184 0.1881 -0.0815
H15 0.2790 -0.1705 -0.1764
H16 0.1314 -0.2330 -0.1023
H17 0.1219 -0.1331 -0.2478
H18 0.2366 0.0455 0.1267
H19 0.3457 -0.0667 0.0450
H20 0.1975 -0.1267 0.1203
H21 0.0135 0.1010 0.0233
H22 -0.0327 0.0287 -0.1318
H23 -0.2757 -0.0874 -0.0717
H24 -0.2264 -0.2462 0.1062
H25 -0.1956 0.0133 0.2653
H26 -0.3634 -0.0233 0.2177
H27 -0.4002 0.2643 0.0446